Relaxed molecules: calculated positions (bohr); atoms in the order of the SMILES, hydrogens last

C[S@@](=O)[C@@H](F)Cc1ccc(C#N)cc1

Positions:
C1 -3.972 -2.873 5.276
S2 -1.793 -2.683 2.690
O3 -1.950 -5.100 1.274
C4 -3.712 -0.489 0.819
F5 -3.718 1.808 2.057
C6 -2.656 -0.238 -1.829
C7 0.056 0.615 -1.891
C8 1.999 -1.156 -2.103
C9 4.505 -0.393 -2.114
C10 5.090 2.171 -1.911
C11 7.679 2.973 -1.927
N12 9.766 3.628 -1.938
C13 3.162 3.957 -1.696
C14 0.663 3.173 -1.688
H15 -3.144 -4.137 6.667
H16 -5.753 -3.638 4.586
H17 -4.215 -0.995 6.076
H18 -5.640 -1.226 0.789
H19 -3.861 1.093 -2.841
H20 -2.848 -2.082 -2.725
H21 1.535 -3.143 -2.234
H22 6.008 -1.765 -2.279
H23 3.633 5.939 -1.543
H24 -0.832 4.555 -1.516

Bonds of each atom but hydrogen, with their lengths:
C1: S2 3.387, H15 2.054, H16 2.057, H17 2.056
S2: C1 3.387, O3 2.806, C4 3.464
O3: S2 2.806
C4: S2 3.464, F5 2.609, C6 2.862, H18 2.064
F5: C4 2.609
C6: C4 2.862, C7 2.844, H19 2.061, H20 2.059
C7: C6 2.844, C8 2.638, C14 2.637
C8: C7 2.638, C9 2.620, H21 2.045
C9: C8 2.620, C10 2.638, H22 2.042
C10: C9 2.638, C11 2.710, C13 2.637
C11: C10 2.710, N12 2.187
N12: C11 2.187
C13: C10 2.637, C14 2.619, H23 2.043
C14: C7 2.637, C13 2.619, H24 2.043

Angles: C1–S2–O3 108°, C1–S2–C4 95°, O3–S2–C4 104°, S2–C4–F5 108°, S2–C4–C6 111°, F5–C4–C6 111°, C4–C6–C7 113°, C6–C7–C8 120°, C6–C7–C14 121°, C8–C7–C14 119°, C7–C8–C9 121°, C8–C9–C10 120°, C9–C10–C11 120°, C9–C10–C13 120°, C11–C10–C13 120°, C10–C11–N12 180°, C10–C13–C14 120°, C7–C14–C13 121°

C4 [C@@H]: H18, F5, C6 clockwise seen from S2

COCCO/C=C/C(=O)O

Positions:
C1 -4.573 -4.076 -4.622
O2 -2.539 -2.550 -3.830
C3 -2.641 -2.058 -1.224
C4 -0.396 -0.413 -0.605
O5 -0.515 0.089 2.035
C6 1.317 1.536 3.000
C7 3.265 2.575 1.753
C8 5.135 4.132 3.058
O9 6.925 5.115 2.045
O10 4.694 4.395 5.569
H11 -4.367 -4.372 -6.641
H12 -4.548 -5.904 -3.658
H13 -6.384 -3.152 -4.248
H14 -4.394 -1.076 -0.721
H15 -2.554 -3.815 -0.131
H16 1.364 -1.384 -1.066
H17 -0.483 1.353 -1.669
H18 1.069 1.814 5.007
H19 3.575 2.343 -0.246
H20 6.048 5.447 6.188

Bonds of each atom but hydrogen, with their lengths:
C1: O2 2.663, H11 2.051, H12 2.067, H13 2.067
O2: C1 2.663, C3 2.654
C3: O2 2.654, C4 2.851, H14 2.071, H15 2.071
C4: C3 2.851, O5 2.690, H16 2.062, H17 2.064
O5: C4 2.690, C6 2.526
C6: O5 2.526, C7 2.536, H18 2.041
C7: C6 2.536, C8 2.761, H19 2.036
C8: C7 2.761, O9 2.280, O10 2.563
O9: C8 2.280
O10: C8 2.563, H20 1.823

Angles: C1–O2–C3 112°, O2–C3–C4 107°, C3–C4–O5 107°, C4–O5–C6 117°, O5–C6–C7 127°, C6–C7–C8 121°, C7–C8–O9 124°, C7–C8–O10 114°, O9–C8–O10 122°

C6=C7 E: O5 and C8 on opposite sides

C=C[C@@H]1CC[C@@H]1OC(F)(F)F

Positions:
C1 1.285 -4.859 -0.577
C2 1.623 -2.369 -0.713
C3 -0.369 -0.567 -1.556
C4 0.629 1.409 -3.495
C5 1.154 3.237 -1.275
C6 -0.738 1.702 0.257
O7 -0.066 1.402 2.857
C8 -1.925 0.572 4.353
F9 -3.806 2.253 4.581
F10 -0.989 0.150 6.628
F11 -2.980 -1.565 3.511
H12 -0.512 -5.708 -1.059
H13 2.784 -6.105 0.029
H14 3.440 -1.573 -0.195
H15 -2.083 -1.584 -2.060
H16 2.233 0.831 -4.640
H17 -0.872 2.095 -4.720
H18 0.784 5.240 -1.523
H19 3.049 2.975 -0.524
H20 -2.644 2.466 0.123

Bonds of each atom but hydrogen, with their lengths:
C1: C2 2.517, H12 2.045, H13 2.041
C2: C1 2.517, C3 2.815, H14 2.050
C3: C2 2.815, C4 2.943, C6 2.928, H15 2.056
C4: C3 2.943, C5 2.923, H16 2.054, H17 2.055
C5: C4 2.923, C6 2.878, H18 2.052, H19 2.055
C6: C3 2.928, C5 2.878, O7 2.702, H20 2.058
O7: C6 2.702, C8 2.526
C8: O7 2.526, F9 2.533, F10 2.496, F11 2.528
F9: C8 2.533
F10: C8 2.496
F11: C8 2.528

Angles: C1–C2–C3 124°, C2–C3–C4 113°, C2–C3–C6 114°, C4–C3–C6 86°, C3–C4–C5 89°, C4–C5–C6 87°, C3–C6–C5 90°, C3–C6–O7 119°, C5–C6–O7 114°, C6–O7–C8 115°, O7–C8–F9 112°, O7–C8–F10 109°, O7–C8–F11 113°, F9–C8–F10 108°, F9–C8–F11 106°, F10–C8–F11 108°

O=C(F)COC(F)(F)F

Positions:
O1 3.603 -1.859 1.351
C2 3.182 -0.031 0.165
F3 4.909 1.819 -0.139
C4 0.830 0.707 -1.262
O5 -1.044 -1.185 -1.098
C6 -2.778 -0.822 0.730
F7 -4.242 -2.825 0.817
F8 -4.215 1.207 0.264
F9 -1.731 -0.457 2.990
H10 1.319 0.917 -3.247
H11 0.166 2.529 -0.572

Bonds of each atom but hydrogen, with their lengths:
O1: C2 2.219
C2: O1 2.219, F3 2.549, C4 2.848
F3: C2 2.549
C4: C2 2.848, O5 2.668, H10 2.055, H11 2.058
O5: C4 2.668, C6 2.546
C6: O5 2.546, F7 2.483, F8 2.530, F9 2.517
F7: C6 2.483
F8: C6 2.530
F9: C6 2.517

Angles: O1–C2–F3 122°, O1–C2–C4 130°, F3–C2–C4 108°, C2–C4–O5 111°, C4–O5–C6 115°, O5–C6–F7 108°, O5–C6–F8 112°, O5–C6–F9 112°, F7–C6–F8 109°, F7–C6–F9 109°, F8–C6–F9 107°

CC#Cc1cccc(CC)c1

Positions:
C1 -4.444 6.728 4.281
C2 -3.477 4.431 3.102
C3 -2.681 2.526 2.125
C4 -1.747 0.265 0.971
C5 -3.391 -1.726 0.403
C6 -2.459 -3.914 -0.700
C7 0.101 -4.136 -1.249
C8 1.770 -2.170 -0.704
C9 4.521 -2.368 -1.390
C10 5.041 -1.368 -4.048
C11 0.821 0.018 0.406
H12 -6.129 7.390 3.305
H13 -4.935 6.386 6.249
H14 -3.036 8.225 4.221
H15 -5.376 -1.543 0.843
H16 -3.729 -5.458 -1.123
H17 0.817 -5.853 -2.103
H18 5.115 -4.339 -1.261
H19 5.645 -1.312 -0.023
H20 4.509 0.614 -4.192
H21 3.947 -2.415 -5.443
H22 7.036 -1.540 -4.528
H23 2.086 1.562 0.854

Bonds of each atom but hydrogen, with their lengths:
C1: C2 2.757, H12 2.057, H13 2.057, H14 2.056
C2: C1 2.757, C3 2.284
C3: C2 2.284, C4 2.705
C4: C3 2.705, C5 2.644, C11 2.641
C5: C4 2.644, C6 2.622, H15 2.041
C6: C5 2.622, C7 2.628, H16 2.043
C7: C6 2.628, C8 2.636, H17 2.047
C8: C7 2.636, C9 2.842, C11 2.631
C9: C8 2.842, C10 2.887, H18 2.063, H19 2.061
C10: C9 2.887, H20 2.057, H21 2.059, H22 2.059
C11: C4 2.641, C8 2.631, H23 2.046

Angles: C1–C2–C3 180°, C2–C3–C4 180°, C3–C4–C5 120°, C3–C4–C11 120°, C5–C4–C11 119°, C4–C5–C6 120°, C5–C6–C7 120°, C6–C7–C8 121°, C7–C8–C9 121°, C7–C8–C11 119°, C9–C8–C11 121°, C8–C9–C10 112°, C4–C11–C8 121°

CSCC[C@@H](Cl)C=O

Positions:
C1 3.986 0.243 -1.521
S2 1.189 -1.149 -2.861
C3 -1.090 1.291 -2.189
C4 -1.698 1.621 0.603
C5 -2.449 -0.815 1.933
Cl6 -4.924 -2.443 0.313
C7 -0.224 -2.589 2.352
O8 1.586 -1.899 3.556
H9 3.910 0.243 0.535
H10 5.571 -0.912 -2.133
H11 4.239 2.153 -2.238
H12 -2.781 0.735 -3.221
H13 -0.421 3.070 -2.984
H14 -3.217 3.000 0.800
H15 -0.061 2.353 1.622
H16 -3.194 -0.370 3.797
H17 -0.427 -4.530 1.640

Bonds of each atom but hydrogen, with their lengths:
C1: S2 3.399, H9 2.057, H10 2.054, H11 2.056
S2: C1 3.399, C3 3.406
C3: S2 3.406, C4 2.876, H12 2.058, H13 2.060
C4: C3 2.876, C5 2.875, H14 2.061, H15 2.063
C5: C4 2.875, Cl6 3.376, C7 2.876, H16 2.056
Cl6: C5 3.376
C7: C5 2.876, O8 2.281, H17 2.077
O8: C7 2.281

Angles: C1–S2–C3 100°, S2–C3–C4 115°, C3–C4–C5 114°, C4–C5–Cl6 112°, C4–C5–C7 113°, Cl6–C5–C7 110°, C5–C7–O8 120°

C5 [C@@H]: H16, Cl6, C7 clockwise seen from C4